# Geometry and vibrations of ON[C@]12CS[C@H]1OC[C@@H]2O[C@H]1CC[C@@H]2CCCC[C@H]21, C14H23NO3S (computed, isolated molecules, Å, at the energy minimum)

Frequencies (harmonic, cm-1): 21, 33, 39, 70, 86, 124, 140, 156, 183, 200, 234, 267, 307, 318, 326, 330, 357, 383, 402, 420, 429, 458, 480, 514, 545, 561, 614, 664, 724, 727, 754, 778, 794, 821, 842, 857, 874, 882, 893, 907, 909, 930, 938, 955, 963, 982, 1002, 1013, 1024, 1035, 1043, 1068, 1073, 1086, 1098, 1109, 1117, 1134, 1141, 1144, 1164, 1176, 1202, 1211, 1225, 1243, 1252, 1257, 1266, 1273, 1290, 1297, 1304, 1314, 1325, 1327, 1336, 1341, 1349, 1366, 1372, 1375, 1379, 1386, 1390, 1404, 1410, 1420, 1477, 1480, 1483, 1489, 1492, 1494, 1496, 1506, 1508, 2975, 3001, 3011, 3015, 3020, 3022, 3031, 3036, 3039, 3049, 3061, 3067, 3069, 3075, 3077, 3087, 3095, 3112, 3135, 3139, 3160, 3513, 3837
Zero-point energy: 230.1 kcal/mol
Entropy at 298.15 K (vibrations below 60 cm^-1 counted as 60): 557.7 J/(mol K)
Rotational constants (GHz): 0.708, 0.188, 0.184

42
ON[C@]12CS[C@H]1OC[C@@H]2O[C@H]1CC[C@@H]2CCCC[C@H]21
O 0.723 3.611 1.731
N 0.083 2.333 1.571
C 0.720 1.412 2.483
C 0.413 1.717 3.957
S 2.177 1.662 4.429
C 2.275 1.401 2.604
O 2.732 0.148 2.195
C 1.684 -0.772 2.482
C 0.411 -0.037 2.071
O 0.244 -0.081 0.669
C -0.471 -1.234 0.223
C -1.993 -1.059 0.434
C -2.575 -0.670 -0.947
C -1.355 -0.324 -1.795
C -1.489 -0.397 -3.304
C -0.121 -0.178 -3.953
C 0.926 -1.159 -3.426
C 1.051 -1.100 -1.902
C -0.317 -1.323 -1.287
H -0.016 4.197 1.909
H 0.313 2.045 0.626
H -0.014 2.707 4.085
H -0.203 0.975 4.462
H 2.838 2.174 2.094
H 1.858 -1.671 1.897
H 1.673 -1.012 3.548
H -0.481 -0.411 2.580
H -0.074 -2.117 0.734
H -2.446 -1.972 0.817
H -2.166 -0.274 1.169
H -3.295 0.144 -0.880
H -3.088 -1.525 -1.394
H -1.006 0.679 -1.523
H -1.872 -1.386 -3.580
H -2.208 0.339 -3.670
H -0.200 -0.265 -5.038
H 0.210 0.843 -3.741
H 0.642 -2.174 -3.721
H 1.892 -0.956 -3.891
H 1.768 -1.843 -1.548
H 1.428 -0.122 -1.596
H -0.672 -2.323 -1.574